# Calculated conformers (gas phase, atoms numbered as in the SMILES, hydrogens last, machine-learned potential, ±0.1 kcal/mol)

## C1CCC[C@@H]2SCC[C@@H]2CC1

conformer: shape, energy above the lowest (kcal/mol)
1: differs in other angles, 0.00
2: differs in other angles, 1.30
3: differs in other angles, 2.07
4: differs in other angles, 3.59
5: differs in other angles, 3.63

## C1CCC[C@@H]2SCC[C@H]2CC1

1: differs in other angles, 0.00
2: differs in other angles, 1.45
3: differs in other angles, 1.66
4: differs in other angles, 1.73
5: differs in other angles, 4.14

## C1CCC[C@@H]2SCCCC[C@@H]2CC1

1: differs in other angles, 0.00
2: differs in other angles, 1.79
3: differs in other angles, 2.98
4: differs in other angles, 3.12
5: differs in other angles, 5.55

## C1CCC[C@@H]2SCCCC[C@H]2CC1

1: differs in other angles, 0.00
2: differs in other angles, 2.26
3: differs in other angles, 2.31
4: differs in other angles, 2.37
5: differs in other angles, 2.60

## C1CCCN(CCC[C@@]23CCCC[C@@H]2CCC3)CC1

1: C4-N5-C6-C7 61°; N5-C6-C7-C8 53°; C6-C7-C8-C9 -171°; C7-C8-C9-C10 -170°; C8 on C9 axial; C17 on C9 equatorial; C15 on C14 axial, 0.00
2: C4-N5-C6-C7 172°; N5-C6-C7-C8 -55°; C6-C7-C8-C9 177°; C7-C8-C9-C10 61°; C8 on C9 axial; C17 on C9 equatorial; C15 on C14 axial, 0.30
3: C4-N5-C6-C7 -172°; N5-C6-C7-C8 54°; C6-C7-C8-C9 177°; C7-C8-C9-C10 56°; C8 on C9 equatorial; C17 on C9 axial; C15 on C14 equatorial, 0.94
4: C4-N5-C6-C7 -168°; N5-C6-C7-C8 53°; C6-C7-C8-C9 65°; C7-C8-C9-C10 47°; C8 on C9 axial; C17 on C9 equatorial; C15 on C14 axial, 1.67
5: C4-N5-C6-C7 -74°; N5-C6-C7-C8 -174°; C6-C7-C8-C9 -168°; C7-C8-C9-C10 -168°; C8 on C9 axial; C17 on C9 equatorial; C15 on C14 axial, 1.91

## C1CCCNCCC1

1: differs in other angles, 0.00
2: differs in other angles, 1.16